**Calculated isomers (gas phase, 298.15 K)**

C11H8FN (±2 kJ/mol)

{"isomer": "Fc1ccnc(-c2ccccc2)c1", "enthalpy_above_the_lowest_of_these_kj_per_mol": 0}
{"isomer": "Fc1ccncc1-c1ccccc1", "enthalpy_above_the_lowest_of_these_kj_per_mol": 12}
{"isomer": "C=C(F)/C=C/c1ccc(C#N)cc1", "enthalpy_above_the_lowest_of_these_kj_per_mol": 104}

C5H9NO3S (±0.8 kJ/mol)

{"isomer": "C[S@@](=O)C[C@](O)(C#N)CO", "enthalpy_above_the_lowest_of_these_kj_per_mol": 0}
{"isomer": "C[S@@](=O)C[C@@](O)(C#N)CO", "enthalpy_above_the_lowest_of_these_kj_per_mol": 2}

C9H18F3N2OP (±1.1 kJ/mol)

{"isomer": "CN[C@@]1(P(C)C)N[C@@H](C(F)(F)F)CCCO1", "enthalpy_above_the_lowest_of_these_kj_per_mol": 0}
{"isomer": "CN[C@@]1(P(C)C)N[C@H](C(F)(F)F)CCCO1", "enthalpy_above_the_lowest_of_these_kj_per_mol": 9}

C3H5NO3S (±0.8 kJ/mol)

{"isomer": "O=[N+]([O-])C/C(O)=C/S", "enthalpy_above_the_lowest_of_these_kj_per_mol": 0}
{"isomer": "O=[N+]([O-])C/C(O)=C\\S", "enthalpy_above_the_lowest_of_these_kj_per_mol": 11}

C7H12N4OS2 (±3 kJ/mol)

{"isomer": "COCN(CSC)c1ncnc(S)n1", "enthalpy_above_the_lowest_of_these_kj_per_mol": 0}
{"isomer": "C1CNCSC[C@@H](Oc2nnsn2)C1", "enthalpy_above_the_lowest_of_these_kj_per_mol": 118}

C8H21NOSi2 (±0.9 kJ/mol)

{"isomer": "C[Si](C)(C)C/C(=N\\O)[Si](C)(C)C", "enthalpy_above_the_lowest_of_these_kj_per_mol": 0}
{"isomer": "C[Si](C)(C)C/C(=N/O)[Si](C)(C)C", "enthalpy_above_the_lowest_of_these_kj_per_mol": 10}

C9H12O2 (±0.9 kJ/mol)

{"isomer": "C=C(C)/C=C/[C@@H](C=O)[C@@H]1CO1", "enthalpy_above_the_lowest_of_these_kj_per_mol": 0}
{"isomer": "C=C(C)/C=C/[C@@H](C=O)[C@H]1CO1", "enthalpy_above_the_lowest_of_these_kj_per_mol": 1}
{"isomer": "C=C(C)/C=C\\[C@@H](C=O)[C@@H]1CO1", "enthalpy_above_the_lowest_of_these_kj_per_mol": 14}
{"isomer": "C=C(C)/C=C\\[C@@H](C=O)[C@H]1CO1", "enthalpy_above_the_lowest_of_these_kj_per_mol": 15}

C13H19N3O2 (±1.2 kJ/mol)

{"isomer": "c1[nH]nnc1CO[C@@]12CCCC[C@@H]1CC[C@@H]1O[C@@H]12", "enthalpy_above_the_lowest_of_these_kj_per_mol": 0}
{"isomer": "c1[nH]nnc1CO[C@@]12CCCC[C@@H]1CC[C@H]1O[C@H]12", "enthalpy_above_the_lowest_of_these_kj_per_mol": 1}
{"isomer": "c1[nH]nnc1CO[C@@]12CCCC[C@@H]1CC[C@H]1O[C@@H]12", "enthalpy_above_the_lowest_of_these_kj_per_mol": 182}